## Bond strengths (calculated, isolated molecules, 298.15 K, ±0.5 kcal/mol)

### CCC(C)(C)F

bond	radicals formed	bond dissociation enthalpy (kcal/mol)
C-C	ethyl radical, [CH2]C + C[C](C)F	89.2
C-C	CC[C](C)F + methyl radical, [CH3]	90.6
C-C	methyl radical, [CH3] + [CH2]C(C)(C)F	90.8
C-H	C[CH]C(C)(C)F + hydrogen atom, [H]	99.7
C-H	[CH2]CC(C)(C)F + hydrogen atom, [H]	101.3
C-H	[CH2]C(C)(F)CC + hydrogen atom, [H]	103.4
C-F	CC[C](C)C + fluorine atom, [F]	116.8

### CCC(C)(C)NC(C)=O

bond	radicals formed	bond dissociation enthalpy (kcal/mol)
C-C	ethyl radical, [CH2]C + C[C](C)NC(C)=O	83.5
C-C	CC[C](C)NC(C)=O + methyl radical, [CH3]	84.4
C-C	CCC(C)(C)N[C]=O + methyl radical, [CH3]	86.9
C-C	methyl radical, [CH3] + [CH2]C(C)(C)NC(C)=O	90.8
C-N	CC[C](C)C + CC([NH])=O	94.4
C-N	CCC(C)(C)[NH] + acetyl radical, C[C]=O	95.6
C-H	[CH2]C(=O)NC(C)(C)CC + hydrogen atom, [H]	98.4
C-H	C[CH]C(C)(C)NC(C)=O + hydrogen atom, [H]	99.2
C-H	[CH2]CC(C)(C)NC(C)=O + hydrogen atom, [H]	100.9
C-H	[CH2]C(C)(CC)NC(C)=O + hydrogen atom, [H]	102.8
N-H	CCC(C)(C)[N]C(C)=O + hydrogen atom, [H]	107.5

### CCC(C)(C)S

bond	radicals formed	bond dissociation enthalpy (kcal/mol)
C-S	CC[C](C)C + sulfanyl radical, [SH]	73.1
C-C	ethyl radical, [CH2]C + C[C](C)S	81.9
C-C	CC[C](C)S + methyl radical, [CH3]	83.2
S-H	CCC(C)(C)[S] + hydrogen atom, [H]	87.6
C-C	methyl radical, [CH3] + [CH2]C(C)(C)S	88.0
C-H	C[CH]C(C)(C)S + hydrogen atom, [H]	97.3
C-H	[CH2]C(C)(S)CC + hydrogen atom, [H]	100.6
C-H	[CH2]CC(C)(C)S + hydrogen atom, [H]	100.9

### CCC(C)(C)S(C)(=O)=O

bond	radicals formed	bond dissociation enthalpy (kcal/mol)
C-S	CCC(C)(C)[S](=O)=O + methyl radical, [CH3]	69.0
C-S	CC[C](C)C + C[S](=O)=O	70.0
C-C	ethyl radical, [CH2]C + C[C](C)S(C)(=O)=O	85.4
C-C	CC[C](C)S(C)(=O)=O + methyl radical, [CH3]	86.5
C-C	methyl radical, [CH3] + [CH2]C(C)(C)S(C)(=O)=O	87.7
C-H	C[CH]C(C)(C)S(C)(=O)=O + hydrogen atom, [H]	96.4
C-H	[CH2]C(C)(CC)S(C)(=O)=O + hydrogen atom, [H]	100.5
C-H	[CH2]CC(C)(C)S(C)(=O)=O + hydrogen atom, [H]	101.1
C-H	[CH2]S(=O)(=O)C(C)(C)CC + hydrogen atom, [H]	104.1

### CCC(C)(C)S(C)=O

bond	radicals formed	bond dissociation enthalpy (kcal/mol)
C-S	CC[C](C)C + C[S]=O	51.9
C-S	CCC(C)(C)[S]=O + methyl radical, [CH3]	52.9
C-C	ethyl radical, [CH2]C + C[C](C)S(C)=O	84.3
C-C	CC[C](C)S(C)=O + methyl radical, [CH3]	85.6
C-C	methyl radical, [CH3] + [CH2]C(C)(C)S(C)=O	86.4
C-H	C[CH]C(C)(C)S(C)=O + hydrogen atom, [H]	95.8
C-H	[CH2]C(C)(CC)S(C)=O + hydrogen atom, [H]	99.4
C-H	[CH2]S(=O)C(C)(C)CC + hydrogen atom, [H]	99.7
C-H	[CH2]CC(C)(C)S(C)=O + hydrogen atom, [H]	100.9

### CCC(C)(C)[SiH3]

bond	radicals formed	bond dissociation enthalpy (kcal/mol)
C-Si	CC[C](C)C + [SiH3]	79.4
C-C	ethyl radical, [CH2]C + C[C](C)[SiH3]	81.2
C-C	CC[C](C)[SiH3] + methyl radical, [CH3]	82.8
C-C	methyl radical, [CH3] + [CH2]C(C)(C)[SiH3]	86.0
Si-H	CCC(C)(C)[SiH2] + hydrogen atom, [H]	92.4
C-H	C[CH]C(C)(C)[SiH3] + hydrogen atom, [H]	96.2
C-H	[CH2]C(C)([SiH3])CC + hydrogen atom, [H]	98.8
C-H	[CH2]CC(C)(C)[SiH3] + hydrogen atom, [H]	100.8

### C#CC(C)(C)CC#N

bond	radicals formed	bond dissociation enthalpy (kcal/mol)
C-C	C#C[C](C)C + [CH2]C#N	70.2
C-C	C#C[C](C)CC#N + methyl radical, [CH3]	78.8
C-H	C#CC(C)(C)[CH]C#N + hydrogen atom, [H]	94.8
C-H	C#CC([CH2])(C)CC#N + hydrogen atom, [H]	103.5
C-C	[C]#C + C[C](C)CC#N	122.4
C-C	C#CC([CH2])(C)C + [C]#N	122.5
C-H	[C]#CC(C)(C)CC#N + hydrogen atom, [H]	133.5

### C#CC(C)(C)CC(C)=O

bond	radicals formed	bond dissociation enthalpy (kcal/mol)
C-C	C#C[C](C)C + [CH2]C(C)=O	69.6
C-C	C#C[C](C)CC(C)=O + methyl radical, [CH3]	75.4
C-C	C#CC([CH2])(C)C + acetyl radical, C[C]=O	83.8
C-C	C#CC(C)(C)C[C]=O + methyl radical, [CH3]	84.1
C-H	C#CC(C)(C)[CH]C(C)=O + hydrogen atom, [H]	93.3
C-H	C#CC(C)(C)CC([CH2])=O + hydrogen atom, [H]	95.6
C-H	C#CC([CH2])(C)CC(C)=O + hydrogen atom, [H]	103.1
C-C	[C]#C + C[C](C)CC(C)=O	120.5
C-H	[C]#CC(C)(C)CC(C)=O + hydrogen atom, [H]	133.2